Computed reaction thermochemistry (isolated molecules, 298.15 K, machine-learned potential, ±0.9 kcal/mol):

| reaction | reaction enthalpy (kcal/mol) |
| --- | --- |
| CCc1cc(C2CC2)c(-c2ccccc2)o1 + chlorine (ClCl) ⇌ CCc1cc(C2CC2)c(-c2ccc(Cl)cc2)o1 + hydrogen chloride (Cl) | -29.7 |
| CCc1cc(C2CC2)c(-c2ccccc2)o1 + chlorine (ClCl) ⇌ CC(Cl)c1cc(C2CC2)c(-c2ccccc2)o1 + hydrogen chloride (Cl) | -29.4 |